Computed reaction energies (isolated molecules, 298.15 K, ±0.04 eV)

| reaction | ΔH (eV) |
| --- | --- |
| CCOCONC1(C#N)CCCCS1 + hydrogen peroxide (OO) = CCOCONC1(C#N)CCCCS1=O + water (O) | -2.189 |
| CCOCONC1(C#N)CCCCS1 + water (O) = CCOCONC1(C(N)=O)CCCCS1 | -0.882 |
| CCOCOc1cc(C(=O)NC2CCOC(NN)C2)nnn1 + chlorine (ClCl) = CCOCOc1cc(C(=O)NC2CC(NN)OCC2Cl)nnn1 + hydrogen chloride (Cl) | -1.305 |
| CCOCOc1ccsc1CCO + chlorine (ClCl) = CCOCOc1cc(Cl)sc1CCO + hydrogen chloride (Cl) | -1.047 |
| CCOCOc1ccsc1CCO + nitric acid (O[N+](=O)[O-]) = CCOCOc1c([N+](=O)[O-])csc1CCO + water (O) | -1.080 |
| CCOCOc1nnnc(F)c1N + methane (C) = ethane (CC) + COCOc1nnnc(F)c1N | 0.257 |
| CCOCOc1nnnc(F)c1N + chlorine (ClCl) = CCOC(Cl)Oc1nnnc(F)c1N + hydrogen chloride (Cl) | -1.333 |
| CCOCP(C)C(F)(F)c1nc(C(F)F)ns1 + methane (C) = CCOCP(C)C(F)(F)c1nc(C)ns1 + FCF | -0.060 |
| CCOCP(C)C(F)(F)c1nc(C(F)F)ns1 + chlorine (ClCl) = CP(COCCCl)C(F)(F)c1nc(C(F)F)ns1 + hydrogen chloride (Cl) | -1.171 |
| CCOCP(C)C1(F)CCC(C(=O)Nc2cccs2)CCO1 + water (O) = CCOCP(C)C1(F)CCC(C(=O)O)CCO1 + 2-aminothiophene (Nc1cccs1) | 0.388 |
| CCOCP(C)C1(F)CCC(C(=O)Nc2cccs2)CCO1 + chlorine (ClCl) = CCOCP(C)C1(F)CCC(C(=O)Nc2cc(Cl)cs2)CCO1 + hydrogen chloride (Cl) | -0.991 |
| CCOCP(C)C1CC1Cl = CCOCP(C)C1=CC1 + hydrogen chloride (Cl) | 1.595 |
| CCOCP(C)C1CC1Cl + hydrogen ([H][H]) = CCOCP(C)CC(C)Cl | -1.633 |
| CCOCP(C)c1ccc(NCS)nc1 + methane (C) = ethane (CC) + COCP(C)c1ccc(NCS)nc1 | 0.203 |
| CCOCP(C)c1ccc(NCS)nc1 + nitric acid (O[N+](=O)[O-]) = CCOCP(C)c1cnc(NCS)c([N+](=O)[O-])c1 + water (O) | -1.352 |